**Electron affinities of radicals (computed, gas phase, 298.15 K, ±0.5 kcal/mol)**

radical: anion, electron affinity (kcal/mol)
- C#CC1COC(C[NH])C1: C#CC1COC(C[NH-])C1, 23.0
- [C]#CC1COC(C)C1: [C-]#CC1COC(C)C1, 70.9
- [C]#CC1COC(Cc2ccccc2)C1: [C-]#CC1COC(Cc2ccccc2)C1, 71.1
- [C]#CC1COC(CC)C1: [C-]#CC1COC(CC)C1, 71.1
- [C]#CC1COC(C2CC2)C1: [C-]#CC1COC(C2CC2)C1, 71.7
- [C]#CC1COC(CN)C1: [C-]#CC1COC(CN)C1, 72.1
- [C]#CC1COC(F)C1: [C-]#CC1COC(F)C1, 75.0
- [C]#CC1COC(C=[N+]=[N-])C1: [C-]#CC1COC(C=[N+]=[N-])C1, 76.2
- [C]#CC1COC(Cl)C1: [C-]#CC1COC(Cl)C1, 76.3